**Reaction enthalpies from bond strengths, computed (isolated molecules, 298.15 K, bond dissociation enthalpies in kJ/mol, machine-learned potential, ±2 kJ/mol)**

CS(=O)(=O)CN=CCC1CC1 + hydrogen ([H][H]) -> C=NCS(C)(=O)=O + methylcyclopropane (CC1CC1); broken C-C in CS(=O)(=O)CN=CCC1CC1 379.5, H-H in hydrogen ([H][H]) 435.4; formed C-H in C=NCS(C)(=O)=O 416.1, C-H in methylcyclopropane (CC1CC1) 412.2; ΔH 814.9 - 828.3 = -13.4 kJ/mol

CS(=O)(=O)CN=CCCN + hydrogen sulfide (S) -> NCCS + C=NCS(C)(=O)=O; broken C-C in CS(=O)(=O)CN=CCCN 401.5, S-H in hydrogen sulfide (S) 380.5; formed C-S in NCCS 317.5, C-H in C=NCS(C)(=O)=O 416.1; ΔH 782.0 - 733.6 = 48.4 kJ/mol